Calculated effects of one substituent (isolated molecules, 298.15 K, ±0.5 kcal/mol)

**Bond dissociation enthalpy**

substituent,molecule,product,bond dissociation enthalpy (kcal/mol)
fluoro,O=C(COS(=O)(=O)O)OCF,O=[C]OCF + [CH2]OS(=O)(=O)O,95.1
cyano,N#CCOC(=O)COS(=O)(=O)O,N#CCO[C]=O + [CH2]OS(=O)(=O)O,96.2
phenyl,O=C(COS(=O)(=O)O)OCc1ccccc1,O=[C]OCc1ccccc1 + [CH2]OS(=O)(=O)O,96.5
benzyl,O=C(COS(=O)(=O)O)OCCc1ccccc1,O=[C]OCCc1ccccc1 + [CH2]OS(=O)(=O)O,96.6
methyl,CCOC(=O)COS(=O)(=O)O,CCO[C]=O + [CH2]OS(=O)(=O)O,96.6
H,COC(=O)COS(=O)(=O)O,CO[C]=O + [CH2]OS(=O)(=O)O,96.7
nitro,O=C(COS(=O)(=O)O)OC[N+](=O)[O-],O=[C]OC[N+](=O)[O-] + [CH2]OS(=O)(=O)O,97.3
methylsulfonyl,CS(=O)(=O)COC(=O)COS(=O)(=O)O,CS(=O)(=O)CO[C]=O + [CH2]OS(=O)(=O)O,97.8

substituent,molecule,product,bond dissociation enthalpy (kcal/mol)
carboxy,O=C(O)CC(=O)CO,[O]CC(=O)CC(=O)O + [H],106.4
methoxycarbonyl,COC(=O)CC(=O)CO,COC(=O)CC(=O)C[O] + [H],106.6
4-chlorophenyl,O=C(CO)Cc1ccc(Cl)cc1,[O]CC(=O)Cc1ccc(Cl)cc1 + [H],106.7
formyl,O=CCC(=O)CO,[O]CC(=O)CC=O + [H],106.7
mercapto,O=C(CO)CS,[O]CC(=O)CS + [H],106.8
2-thienyl,O=C(CO)Cc1cccs1,[O]CC(=O)Cc1cccs1 + [H],106.8
phenyl,O=C(CO)Cc1ccccc1,[O]CC(=O)Cc1ccccc1 + [H],106.8
4-aminophenyl,Nc1ccc(CC(=O)CO)cc1,Nc1ccc(CC(=O)C[O])cc1 + [H],106.9
4-fluorophenyl,O=C(CO)Cc1ccc(F)cc1,[O]CC(=O)Cc1ccc(F)cc1 + [H],107.0
4-(trifluoromethyl)phenyl,O=C(CO)Cc1ccc(C(F)(F)F)cc1,[O]CC(=O)Cc1ccc(C(F)(F)F)cc1 + [H],107.0
4-methylphenyl,Cc1ccc(CC(=O)CO)cc1,Cc1ccc(CC(=O)C[O])cc1 + [H],107.0
4-nitrophenyl,O=C(CO)Cc1ccc([N+](=O)[O-])cc1,[O]CC(=O)Cc1ccc([N+](=O)[O-])cc1 + [H],107.0
acetoxy,CC(=O)OCC(=O)CO,CC(=O)OCC(=O)C[O] + [H],107.1
nitro,O=C(CO)C[N+](=O)[O-],[O]CC(=O)C[N+](=O)[O-] + [H],107.3
dimethylphosphino,CP(C)CC(=O)CO,CP(C)CC(=O)C[O] + [H],107.4
cyclopropyl,O=C(CO)CC1CC1,[O]CC(=O)CC1CC1 + [H],107.4
methylthio,CSCC(=O)CO,CSCC(=O)C[O] + [H],107.5
isopropenyl,C=C(C)CC(=O)CO,C=C(C)CC(=O)C[O] + [H],107.5
amino,NCC(=O)CO,NCC(=O)C[O] + [H],107.5
2-oxopropyl,CC(=O)CCC(=O)CO,CC(=O)CCC(=O)C[O] + [H],107.5
carboxymethyl,O=C(O)CCC(=O)CO,[O]CC(=O)CCC(=O)O + [H],107.6
methyl,CCC(=O)CO,CCC(=O)C[O] + [H],107.6
vinyl,C=CCC(=O)CO,C=CCC(=O)C[O] + [H],107.6
isopropyl,CC(C)CC(=O)CO,CC(C)CC(=O)C[O] + [H],107.7
H,CC(=O)CO,CC(=O)C[O] + [H],107.8
hydroxymethyl,O=C(CO)CCO,[O]CC(=O)CCO + [H],107.9
fluoromethyl,O=C(CO)CCF,[O]CC(=O)CCF + [H],107.9
cyanomethyl,N#CCCC(=O)CO,N#CCCC(=O)C[O] + [H],107.9
aminomethyl,NCCC(=O)CO,NCCC(=O)C[O] + [H],108.0
difluoromethyl,O=C(CO)CC(F)F,[O]CC(=O)CC(F)F + [H],108.0
trifluoromethyl,O=C(CO)CC(F)(F)F,[O]CC(=O)CC(F)(F)F + [H],108.1
2-hydroxyethyl,O=C(CO)CCCO,[O]CC(=O)CCCO + [H],108.2
ethynyl,C#CCC(=O)CO,C#CCC(=O)C[O] + [H],108.3
dimethylamino,CN(C)CC(=O)CO,CN(C)CC(=O)C[O] + [H],108.4
propynyl,CC#CCC(=O)CO,CC#CCC(=O)C[O] + [H],108.4
methoxy,COCC(=O)CO,COCC(=O)C[O] + [H],108.7
carbamoyl,NC(=O)CC(=O)CO,NC(=O)CC(=O)C[O] + [H],108.7
trifluoromethoxy,O=C(CO)COC(F)(F)F,[O]CC(=O)COC(F)(F)F + [H],109.0
phenoxy,O=C(CO)COc1ccccc1,[O]CC(=O)COc1ccccc1 + [H],109.1
fluoro,O=C(CO)CF,[O]CC(=O)CF + [H],109.4

**Proton affinity**

substituent,molecule,product,proton affinity (kcal/mol)
trifluoromethyl,Nc1nc(=O)[nH]cc1C(F)(F)F,Nc1[nH+]c(=O)[nH]cc1C(F)(F)F,219.3
trifluoromethoxy,Nc1nc(=O)[nH]cc1OC(F)(F)F,Nc1[nH+]c(=O)[nH]cc1OC(F)(F)F,221.0
fluoro,Nc1nc(=O)[nH]cc1F,Nc1[nH+]c(=O)[nH]cc1F,221.3
formyl,Nc1nc(=O)[nH]cc1C=O,Nc1[nH+]c(=O)[nH]cc1C=O,222.4
chloro,Nc1nc(=O)[nH]cc1Cl,Nc1[nH+]c(=O)[nH]cc1Cl,222.6
bromo,Nc1nc(=O)[nH]cc1Br,Nc1[nH+]c(=O)[nH]cc1Br,223.3
carboxy,Nc1nc(=O)[nH]cc1C(=O)O,Nc1[nH+]c(=O)[nH]cc1C(=O)O,224.7
methylsulfinyl,CS(=O)c1c[nH]c(=O)nc1N,CS(=O)c1c[nH]c(=O)[nH+]c1N,224.7
4-cyanophenyl,N#Cc1ccc(-c2c[nH]c(=O)nc2N)cc1,N#Cc1ccc(-c2c[nH]c(=O)[nH+]c2N)cc1,225.3
chloromethyl,Nc1nc(=O)[nH]cc1CCl,Nc1[nH+]c(=O)[nH]cc1CCl,225.7
mercapto,Nc1nc(=O)[nH]cc1S,Nc1[nH+]c(=O)[nH]cc1S,225.7
4-(trifluoromethyl)phenyl,Nc1nc(=O)[nH]cc1-c1ccc(C(F)(F)F)cc1,Nc1[nH+]c(=O)[nH]cc1-c1ccc(C(F)(F)F)cc1,227.2
H,Nc1cc[nH]c(=O)n1,Nc1cc[nH]c(=O)[nH+]1,227.3
silyl,Nc1nc(=O)[nH]cc1[SiH3],Nc1[nH+]c(=O)[nH]cc1[SiH3],227.5
methoxycarbonyl,COC(=O)c1c[nH]c(=O)nc1N,COC(=O)c1c[nH]c(=O)[nH+]c1N,227.6
acetoxy,CC(=O)Oc1c[nH]c(=O)nc1N,CC(=O)Oc1c[nH]c(=O)[nH+]c1N,227.7
vinyl,C=Cc1c[nH]c(=O)nc1N,C=Cc1c[nH]c(=O)[nH+]c1N,228.7
propargyl,C#CCc1c[nH]c(=O)nc1N,C#CCc1c[nH]c(=O)[nH+]c1N,229.4
4-fluorophenyl,Nc1nc(=O)[nH]cc1-c1ccc(F)cc1,Nc1[nH+]c(=O)[nH]cc1-c1ccc(F)cc1,229.5
phenoxy,Nc1nc(=O)[nH]cc1Oc1ccccc1,Nc1[nH+]c(=O)[nH]cc1Oc1ccccc1,229.5
2-thienyl,Nc1nc(=O)[nH]cc1-c1cccs1,Nc1[nH+]c(=O)[nH]cc1-c1cccs1,229.7
methoxy,COc1c[nH]c(=O)nc1N,COc1c[nH]c(=O)[nH+]c1N,229.7
methyl,Cc1c[nH]c(=O)nc1N,Cc1c[nH]c(=O)[nH+]c1N,229.8
hydroxymethyl,Nc1nc(=O)[nH]cc1CO,Nc1[nH+]c(=O)[nH]cc1CO,230.0
oxiranyl,Nc1nc(=O)[nH]cc1C1CO1,Nc1[nH+]c(=O)[nH]cc1C1CO1,230.0
acetamido,CC(=O)Nc1c[nH]c(=O)nc1N,CC(=O)Nc1c[nH]c(=O)[nH+]c1N,230.1
carboxymethyl,Nc1nc(=O)[nH]cc1CC(=O)O,Nc1[nH+]c(=O)[nH]cc1CC(=O)O,230.5
isopropenyl,C=C(C)c1c[nH]c(=O)nc1N,C=C(C)c1c[nH]c(=O)[nH+]c1N,230.7
amino,Nc1c[nH]c(=O)nc1N,Nc1c[nH]c(=O)[nH+]c1N,230.8
ethyl,CCc1c[nH]c(=O)nc1N,CCc1c[nH]c(=O)[nH+]c1N,231.0
cyclopropyl,Nc1nc(=O)[nH]cc1C1CC1,Nc1[nH+]c(=O)[nH]cc1C1CC1,231.5
2-oxopropyl,CC(=O)Cc1c[nH]c(=O)nc1N,CC(=O)Cc1c[nH]c(=O)[nH+]c1N,231.7
dimethylamino,CN(C)c1c[nH]c(=O)nc1N,CN(C)c1c[nH]c(=O)[nH+]c1N,232.0
cyclobutyl,Nc1nc(=O)[nH]cc1C1CCC1,Nc1[nH+]c(=O)[nH]cc1C1CCC1,232.1
tert-butyl,CC(C)(C)c1c[nH]c(=O)nc1N,CC(C)(C)c1c[nH]c(=O)[nH+]c1N,232.4
benzyl,Nc1nc(=O)[nH]cc1Cc1ccccc1,Nc1[nH+]c(=O)[nH]cc1Cc1ccccc1,232.8
4-methylphenyl,Cc1ccc(-c2c[nH]c(=O)nc2N)cc1,Cc1ccc(-c2c[nH]c(=O)[nH+]c2N)cc1,232.8
aminomethyl,NCc1c[nH]c(=O)nc1N,NCc1c[nH]c(=O)[nH+]c1N,233.8
dihydroxyboryl,Nc1nc(=O)[nH]cc1B(O)O,Nc1[nH+]c(=O)[nH]cc1B(O)O,234.0
4-aminophenyl,Nc1ccc(-c2c[nH]c(=O)nc2N)cc1,Nc1ccc(-c2c[nH]c(=O)[nH+]c2N)cc1,234.9